# Tautomeric equilibria (computed, gas phase, 298.15 K, from a machine-learned potential, ±0.018 eV)

tautomer A: tautomer B, ΔH (A to B) (eV), ΔG (A to B) (eV)
- CCc1nc(CO)c[nH]1: CCc1ncc(CO)[nH]1, 0.030, 0.028
- CCc1nc(CO)c[nH]1: CC=C1NC=C(CO)N1, 1.170, 1.150